Bonds broken and formed (computed, gas phase, 298.15 K, bond dissociation enthalpies in kJ/mol, ±2 kJ/mol)

CN(C)c1cccc(NCCN)c1 + Cl -> CN(C)c1ccc(Cl)c(NCCN)c1 + [H][H]; broken C-H in CN(C)c1cccc(NCCN)c1 475, Cl-H in Cl 431; formed C-Cl in CN(C)c1ccc(Cl)c(NCCN)c1 414, H-H in [H][H] 435; ΔH 906 - 849 = 57 kJ/mol